Calculated bonds broken and formed (gas phase, 298.15 K, bond dissociation enthalpies in kJ/mol, from a machine-learned potential, ±1.9 kJ/mol)

CCN=NC + ClCl → CN=NCCCl + Cl: ΔH -115.1 kJ/mol
  broken: C-H in CCN=NC 427.8, Cl-Cl in ClCl 242.0
  formed: C-Cl in CN=NCCCl 353.8, H-Cl in Cl 431.1

COC=C[N+](=O)[O-] + F → COC=CF + O=[NH+][O-]: ΔH 81.7 kJ/mol
  broken: C-N in COC=C[N+](=O)[O-] 306.0, F-H in F 570.3
  formed: C-F in COC=CF 500.1, N-H in O=[NH+][O-] 294.5

CNC(=O)C(N)C1CC1 + [H][H] → NC(=O)C(N)C1CC1 + C: ΔH -69.4 kJ/mol
  broken: N-C in CNC(=O)C(N)C1CC1 405.8, H-H in [H][H] 435.4
  formed: N-H in NC(=O)C(N)C1CC1 472.6, C-H in C 438.0